**Conformers (calculated, gas phase, atoms numbered as in the SMILES, hydrogens last, ±0.1 kcal/mol)**

**C/N=C(\CC1CCC1)NC(C)=O**

conformer: shape | ΔE (kcal/mol)
- 1: N2-C3-C4-C5 105°; C3-C4-C5-C6 -75°; N2-C3-N9-C10 171°; C3-N9-C10-C11 -179° | 0.00
- 2: N2-C3-C4-C5 90°; C3-C4-C5-C6 71°; N2-C3-N9-C10 163°; C3-N9-C10-C11 -172° | 0.27
- 3: N2-C3-C4-C5 110°; C3-C4-C5-C6 -66°; N2-C3-N9-C10 163°; C3-N9-C10-C11 -178° | 0.51
- 4: N2-C3-C4-C5 77°; C3-C4-C5-C6 69°; N2-C3-N9-C10 178°; C3-N9-C10-C11 179° | 0.80
- 5: N2-C3-C4-C5 -108°; C3-C4-C5-C6 176°; N2-C3-N9-C10 4°; C3-N9-C10-C11 -1° | 2.02

**C/N=C(/CC1CCC1)S(C)(=O)=O**

- 1: N2-C3-C4-C5 -101°; C3-C4-C5-C6 166°; N2-C3-S9-C10 69° | 0.00
- 2: N2-C3-C4-C5 100°; C3-C4-C5-C6 -64°; N2-C3-S9-C10 65° | 0.24
- 3: N2-C3-C4-C5 -83°; C3-C4-C5-C6 -72°; N2-C3-S9-C10 65° | 0.73
- 4: N2-C3-C4-C5 -87°; C3-C4-C5-C6 -71°; N2-C3-S9-C10 -63° | 0.90
- 5: N2-C3-C4-C5 101°; C3-C4-C5-C6 -171°; N2-C3-S9-C10 162° | 1.02

**C/N=C(\CC1CCC1)S(C)(=O)=O**

- 1: N2-C3-C4-C5 73°; C3-C4-C5-C6 73°; N2-C3-S9-C10 1° | 0.00
- 2: N2-C3-C4-C5 107°; C3-C4-C5-C6 -173°; N2-C3-S9-C10 13° | 0.69
- 3: N2-C3-C4-C5 -67°; C3-C4-C5-C6 -69°; N2-C3-S9-C10 2° | 0.88
- 4: N2-C3-C4-C5 69°; C3-C4-C5-C6 172°; N2-C3-S9-C10 2° | 0.90
- 5: N2-C3-C4-C5 -80°; C3-C4-C5-C6 -76°; N2-C3-S9-C10 -6° | 1.15

**C/N=C(/CC1CCC1)c1ccc(C)cc1**

- 1: N2-C3-C4-C5 112°; C3-C4-C5-C6 -169°; N2-C3-C9-C10 -63° | 0.00
- 2: N2-C3-C4-C5 114°; C3-C4-C5-C6 -62°; N2-C3-C9-C10 122° | 0.00
- 3: N2-C3-C4-C5 -108°; C3-C4-C5-C6 169°; N2-C3-C9-C10 63° | 0.03
- 4: N2-C3-C4-C5 111°; C3-C4-C5-C6 179°; N2-C3-C9-C10 124° | 0.33

**C/N=C(\C[C@@H]1CO1)C(=O)O**

- 1: N2-C3-C4-C5 -97°; C3-C4-C5-C6 144°; N2-C3-C8-O9 178°; C3-C8-O10-H19 0°; hydrogen bond O10-H···N2 1.96 Å | 0.00
- 2: N2-C3-C4-C5 -97°; C3-C4-C5-C6 144°; N2-C3-C8-O9 179°; C3-C8-O10-H19 0°; hydrogen bond O10-H···N2 1.96 Å | 0.00
- 3: N2-C3-C4-C5 89°; C3-C4-C5-C6 23°; N2-C3-C8-O9 -180°; C3-C8-O10-H19 0°; hydrogen bond O10-H···N2 1.95 Å | 0.13
- 4: N2-C3-C4-C5 -88°; C3-C4-C5-C6 -91°; N2-C3-C8-O9 179°; C3-C8-O10-H19 0°; hydrogen bond O10-H···N2 1.95 Å | 0.74
- 5: N2-C3-C4-C5 109°; C3-C4-C5-C6 -92°; N2-C3-C8-O9 -179°; C3-C8-O10-H19 0°; hydrogen bond O10-H···N2 1.96 Å | 1.71

**C/N=C(\C[C@@H]1CO1)OC(C)=O**

- 1: N2-C3-C4-C5 133°; C3-C4-C5-C6 148°; N2-C3-O8-C9 116°; C3-O8-C9-C10 171° | 0.00
- 2: N2-C3-C4-C5 -68°; C3-C4-C5-C6 161°; N2-C3-O8-C9 117°; C3-O8-C9-C10 -179° | 0.05
- 3: N2-C3-C4-C5 103°; C3-C4-C5-C6 -96°; N2-C3-O8-C9 103°; C3-O8-C9-C10 -178° | 0.73
- 4: N2-C3-C4-C5 -160°; C3-C4-C5-C6 140°; N2-C3-O8-C9 -113°; C3-O8-C9-C10 180° | 0.90
- 5: N2-C3-C4-C5 157°; C3-C4-C5-C6 -85°; N2-C3-O8-C9 112°; C3-O8-C9-C10 -179° | 1.14